## Computed isomers (isolated molecules, 298.15 K)

### C4H8ClN (±0.16 kcal/mol)

| isomer | enthalpy above the lowest of these (kcal/mol) |
| --- | --- |
| C/N=C/CCCl | 0.0 |
| C/N=C\CCCl | 3.6 |

### C14H28N4O (±0.3 kcal/mol)

| isomer | enthalpy above the lowest of these (kcal/mol) |
| --- | --- |
| N[C@H]1CNCC[C@H]2N[C@@H](CN3CC[C@H](O)C3)CC[C@H]12 | 0.0 |
| N[C@H]1CNCC[C@@H]2N[C@H](CN3CC[C@H](O)C3)CC[C@H]12 | 4.8 |
| N[C@H]1CNCC[C@@H]2N[C@@H](CN3CC[C@H](O)C3)CC[C@H]12 | 8.1 |
| N[C@H]1CNCC[C@H]2N[C@H](CN3CC[C@@H](O)C3)CC[C@H]12 | 8.4 |

### C13H15NO2 (±0.7 kcal/mol)

| isomer | enthalpy above the lowest of these (kcal/mol) |
| --- | --- |
| CC(C)[C@H](Cc1ccc(C#N)cc1)C(=O)O | 0.0 |
| CC(C)COC(=O)Cc1ccc(C#N)cc1 | 8.8 |
| COc1ccc(C[C@H](C#N)CC(C)=O)cc1 | 27.0 |
| COc1ccc(C[C@H](CC#N)CC=O)cc1 | 32.6 |
| C#C[C@H](Cc1ccccc1)C(=O)NCCO | 45.8 |
| C=C(C)/C=N/OC(=O)Cc1ccc(C)cc1 | 53.2 |
| C=C(C)CC(=O)O/N=C/c1ccc(C)cc1 | 54.5 |
| C=CC/C=N\OC(=O)CCc1ccccc1 | 60.7 |
| O=C(Cc1ccccc1)O/N=C/C1CCC1 | 65.5 |
| CC#CC/C(=N\COc1ccccc1)OC | 73.9 |
| CC#CC/N=C(\COc1ccccc1)OC | 79.9 |
| C#CC/C(=N\Cc1ccc(OC)cc1)OC | 81.7 |

### C12H20N2O3S2 (±0.3 kcal/mol)

| isomer | enthalpy above the lowest of these (kcal/mol) |
| --- | --- |
| Cc1csc(OC[C@H]2CCCCC[C@H]2S(N)(=O)=O)n1 | 0.0 |
| Cc1csc(OC[C@H]2CCCCC[C@@H]2S(N)(=O)=O)n1 | 1.8 |

### C7H14N2O2S (±0.5 kcal/mol)

| isomer | enthalpy above the lowest of these (kcal/mol) |
| --- | --- |
| COC(=O)N1CCN(SC)CC1 | 0.0 |
| CS[C@H]1CN(NC(C)=O)CCO1 | 18.5 |

### C7H10O3 (±0.2 kcal/mol)

| isomer | enthalpy above the lowest of these (kcal/mol) |
| --- | --- |
| COC(=O)[C@H]1O[C@@H]1C1CC1 | 0.0 |
| COC(=O)[C@H]1O[C@H]1C1CC1 | 1.0 |

### C9H19NO3Si (±0.6 kcal/mol)

| isomer | enthalpy above the lowest of these (kcal/mol) |
| --- | --- |
| CC(=O)NCC(=O)C[C@H](O)[Si](C)(C)C | 0.0 |
| CN(C)CC(=O)OC(=O)C[Si](C)(C)C | 4.7 |
| CO/C(C[Si](C)(C)C)=N/COC(C)=O | 8.5 |
| CO/C(COC(C)=O)=N/C[Si](C)(C)C | 17.8 |

### C10H12O (±0.2 kcal/mol)

| isomer | enthalpy above the lowest of these (kcal/mol) |
| --- | --- |
| C=C/C=C(/C=C)C(=O)C1CC1 | 0.0 |
| C=C/C=C(\C=C)C(=O)C1CC1 | 0.5 |